## Computed conformers (gas phase, atoms numbered as in the SMILES, hydrogens last, ±0.1 kcal/mol)

### C#C[C@@H](O)[C@@H]1CCC[C@H](C(=O)OC)N1

{"conformer": "1", "shape": "C2-C3-O4-H17 162°; C2-C3-C5-C6 -60°; C8-C9-C10-O11 -143°; C9-C10-O12-C13 176°; C3 on C5 equatorial; C10 on C9 equatorial; hydrogen bond O4-H···N14 2.21 Å", "delta_e_kcal_per_mol": 0.00}
{"conformer": "2", "shape": "C2-C3-O4-H17 162°; C2-C3-C5-C6 -60°; C8-C9-C10-O11 17°; C9-C10-O12-C13 -179°; C3 on C5 equatorial; C10 on C9 equatorial; hydrogen bond O4-H···N14 2.21 Å", "delta_e_kcal_per_mol": 0.48}
{"conformer": "3", "shape": "C2-C3-O4-H17 -45°; C2-C3-C5-C6 179°; C8-C9-C10-O11 -147°; C9-C10-O12-C13 177°; C3 on C5 equatorial; C10 on C9 equatorial", "delta_e_kcal_per_mol": 0.51}
{"conformer": "4", "shape": "C2-C3-O4-H17 -48°; C2-C3-C5-C6 179°; C8-C9-C10-O11 17°; C9-C10-O12-C13 -179°; C3 on C5 equatorial; C10 on C9 equatorial", "delta_e_kcal_per_mol": 0.74}
{"conformer": "5", "shape": "C2-C3-O4-H17 -38°; C2-C3-C5-C6 61°; C8-C9-C10-O11 18°; C9-C10-O12-C13 -179°; C3 on C5 equatorial; C10 on C9 equatorial", "delta_e_kcal_per_mol": 0.94}

### C#C[C@@H](O)[C@@H]1CCCS1

{"conformer": "1", "shape": "C2-C3-O4-H12 174°; C2-C3-C5-C6 -60°", "delta_e_kcal_per_mol": 0.00}
{"conformer": "2", "shape": "C2-C3-O4-H12 178°; C2-C3-C5-C6 -62°", "delta_e_kcal_per_mol": 0.24}
{"conformer": "3", "shape": "C2-C3-O4-H12 60°; C2-C3-C5-C6 50°", "delta_e_kcal_per_mol": 0.90}
{"conformer": "4", "shape": "C2-C3-O4-H12 35°; C2-C3-C5-C6 177°", "delta_e_kcal_per_mol": 1.14}
{"conformer": "5", "shape": "C2-C3-O4-H12 -39°; C2-C3-C5-C6 180°", "delta_e_kcal_per_mol": 1.32}

### C#C[C@@H](O)[C@H]1CCCS1

{"conformer": "1", "shape": "C2-C3-O4-H12 67°; C2-C3-C5-C6 174°", "delta_e_kcal_per_mol": 0.00}
{"conformer": "2", "shape": "C2-C3-O4-H12 179°; C2-C3-C5-C6 70°", "delta_e_kcal_per_mol": 0.89}
{"conformer": "3", "shape": "C2-C3-O4-H12 -175°; C2-C3-C5-C6 65°", "delta_e_kcal_per_mol": 1.58}
{"conformer": "4", "shape": "C2-C3-O4-H12 -55°; C2-C3-C5-C6 58°", "delta_e_kcal_per_mol": 2.13}
{"conformer": "5", "shape": "C2-C3-O4-H12 -43°; C2-C3-C5-C6 -51°", "delta_e_kcal_per_mol": 2.25}

### C#C[C@@H](O)CC(=O)Nc1ccc(C(F)(F)Cl)c(Cl)c1

{"conformer": "1", "shape": "C2-C3-O4-H22 -49°; C2-C3-C5-C6 -51°; C3-C5-C6-O7 135°; C5-C6-N8-C9 180°; C6-N8-C9-C10 2°; hydrogen bond N8-H···O4 1.98 Å", "delta_e_kcal_per_mol": 0.00}
{"conformer": "2", "shape": "C2-C3-O4-H22 -49°; C2-C3-C5-C6 -51°; C3-C5-C6-O7 136°; C5-C6-N8-C9 179°; C6-N8-C9-C10 -178°; hydrogen bond N8-H···O4 1.99 Å", "delta_e_kcal_per_mol": 0.10}
{"conformer": "3", "shape": "C2-C3-O4-H22 -50°; C2-C3-C5-C6 168°; C3-C5-C6-O7 -136°; C5-C6-N8-C9 179°; C6-N8-C9-C10 2°; hydrogen bond N8-H···O4 1.95 Å", "delta_e_kcal_per_mol": 0.33}
{"conformer": "4", "shape": "C2-C3-O4-H22 73°; C2-C3-C5-C6 -59°; C3-C5-C6-O7 -48°; C5-C6-N8-C9 -178°; C6-N8-C9-C10 2°; hydrogen bond O4-H···O7 1.99 Å", "delta_e_kcal_per_mol": 0.38}
{"conformer": "5", "shape": "C2-C3-O4-H22 -173°; C2-C3-C5-C6 176°; C3-C5-C6-O7 6°; C5-C6-N8-C9 -178°; C6-N8-C9-C10 176°; hydrogen bond O4-H···O7 2.09 Å", "delta_e_kcal_per_mol": 0.92}

### C#C[C@@H](O)CC1(/N=C/c2nc(C=O)nnc2O)CC1

{"conformer": "1", "shape": "C2-C3-O4-H22 -48°; C2-C3-C5-C6 -46°; C3-C5-C6-N7 -56°; C5-C6-N7-C8 -177°; N7-C8-C9-N10 -177°; hydrogen bond O17-H···O4 2.23 Å; hydrogen bond O17-H···N7 1.81 Å", "delta_e_kcal_per_mol": 0.00}
{"conformer": "2", "shape": "C2-C3-O4-H22 -47°; C2-C3-C5-C6 168°; C3-C5-C6-N7 65°; C5-C6-N7-C8 175°; N7-C8-C9-N10 176°; hydrogen bond O17-H···O4 2.25 Å; hydrogen bond O17-H···N7 1.81 Å", "delta_e_kcal_per_mol": 0.19}
{"conformer": "3", "shape": "C2-C3-O4-H22 43°; C2-C3-C5-C6 -176°; C3-C5-C6-N7 -57°; C5-C6-N7-C8 117°; N7-C8-C9-N10 -179°; hydrogen bond O17-H···N7 1.75 Å", "delta_e_kcal_per_mol": 0.68}
{"conformer": "4", "shape": "C2-C3-O4-H22 21°; C2-C3-C5-C6 167°; C3-C5-C6-N7 64°; C5-C6-N7-C8 175°; N7-C8-C9-N10 176°; hydrogen bond O17-H···O4 2.27 Å; hydrogen bond O17-H···N7 1.80 Å", "delta_e_kcal_per_mol": 0.93}
{"conformer": "5", "shape": "C2-C3-O4-H22 44°; C2-C3-C5-C6 -67°; C3-C5-C6-N7 72°; C5-C6-N7-C8 -164°; N7-C8-C9-N10 179°; hydrogen bond O17-H···N7 1.78 Å", "delta_e_kcal_per_mol": 2.59}

### C#C[C@@H](O)C[C@@]1(/N=N/c2ccccc2)CNN(C(=O)NN)[C@H]1C#C

{"conformer": "1", "shape": "C2-C3-O4-H27 -39°; C2-C3-C5-C6 75°; C3-C5-C6-N7 -61°; C5-C6-N7-N8 -71°; N7-N8-C9-C10 165°", "delta_e_kcal_per_mol": 0.00}
{"conformer": "2", "shape": "C2-C3-O4-H27 -46°; C2-C3-C5-C6 159°; C3-C5-C6-N7 -69°; C5-C6-N7-N8 -167°; N7-N8-C9-C10 174°", "delta_e_kcal_per_mol": 0.47}
{"conformer": "3", "shape": "C2-C3-O4-H27 -168°; C2-C3-C5-C6 84°; C3-C5-C6-N7 173°; C5-C6-N7-N8 93°; N7-N8-C9-C10 2°", "delta_e_kcal_per_mol": 1.68}
{"conformer": "4", "shape": "C2-C3-O4-H27 66°; C2-C3-C5-C6 -173°; C3-C5-C6-N7 74°; C5-C6-N7-N8 -152°; N7-N8-C9-C10 -18°", "delta_e_kcal_per_mol": 2.28}